Calculated heats of reaction (gas phase, 298.15 K, from a machine-learned potential, ±0.9 kcal/mol):

reaction	heat of reaction (kcal/mol)
CC(=O)OC1=CC(Cc2ccccc2)C1 + chlorine, ClCl → CC(=O)OC1=CC(C(Cl)c2ccccc2)C1 + hydrogen chloride, Cl	-30.7
CS(=O)(=O)C1CCC(F)C1 + chlorine, ClCl → CS(=O)(=O)C1CCC(F)C1Cl + hydrogen chloride, Cl	-27.4
C[Si](C)(C)c1ccc(-c2ccccc2)cc1 + chlorine, ClCl → C[Si](C)(C)c1ccc(-c2cccc(Cl)c2)cc1 + hydrogen chloride, Cl	-29.5
CC(=O)C(O)(OB(O)c1cccnc1)c1ccc(CN)cn1 + nitric acid, O[N+](=O)[O-] → CC(=O)C(O)(OB(O)c1cccnc1)c1cc([N+](=O)[O-])c(CN)cn1 + water, O	-20.6